Enthalpies of isomers, calculated (isolated molecules, 298.15 K)

C9H19BO4 (±0.2 kcal/mol)

isomer	relative enthalpy (kcal/mol)
CO[C@@H]1CC[C@@](CCO)(B(O)O)CC1	0.0
CO[C@@H]1CC[C@](CCO)(B(O)O)CC1	2.0

C14H17Cl (±0.7 kcal/mol)

isomer	relative enthalpy (kcal/mol)
Clc1ccc([C@H]2C[C@@H]3CCC[C@H]2C3)cc1	0.0
C=C[C@@H]1CC[C@@H](c2ccc(Cl)cc2)CC1	11.7
C=C(C)[C@H]1CC[C@H](c2ccc(Cl)cc2)C1	15.0
Clc1ccc([C@H]2CC[C@@H](C3CC3)C2)cc1	23.7
CC(C)/C(=C/c1ccc(Cl)cc1)C1CC1	34.4
Clc1ccc([C@H]2CC[C@@H]2C2CCC2)cc1	38.6

C7H13NO3S (±0.2 kcal/mol)

isomer	relative enthalpy (kcal/mol)
CN(C)CC(=O)/C=C(\O)[S@](C)=O	0.0
CN(C)CC(=O)/C=C(/O)[S@](C)=O	0.0

C10H15O2P (±0.2 kcal/mol)

isomer	relative enthalpy (kcal/mol)
CC(=O)O/C=C/C=C/C=C/P(C)C	0.0
CC(=O)O/C=C/C=C/C=C\P(C)C	0.8
CC(=O)O/C=C/C=C\C=C\P(C)C	1.3
CC(=O)O/C=C/C=C\C=C/P(C)C	2.4